**Reaction thermochemistry (computed, gas phase, 298.15 K, ±3 kJ/mol)**

{"reaction": "Sc1ccc2cc[nH]c2c1 + ClCl = Sc1ccc2c(Cl)c[nH]c2c1 + Cl", "type": "chlorination of the aromatic ring", "heat_of_reaction_kj_per_mol": -114, "delta_g_kj_per_mol": -112, "log10_k": 19.7}
{"reaction": "Sc1ccc2cc[nH]c2c1 + O[N+](=O)[O-] = O=[N+]([O-])c1cc(S)cc2[nH]ccc12 + O", "type": "nitration of the aromatic ring with nitric acid", "heat_of_reaction_kj_per_mol": -128, "delta_g_kj_per_mol": -122, "log10_k": 21.3}
{"reaction": "Sc1ccc2cc[nH]c2c1 + ClCl = Sc1ccc2cc[nH]c2c1Cl + Cl", "type": "chlorination of the aromatic ring", "heat_of_reaction_kj_per_mol": -127, "delta_g_kj_per_mol": -124, "log10_k": 21.8}
{"reaction": "Sc1ccc2cc[nH]c2c1 + O[N+](=O)[O-] = O=[N+]([O-])c1c[nH]c2cc(S)ccc12 + O", "type": "nitration of the aromatic ring with nitric acid", "heat_of_reaction_kj_per_mol": -128, "delta_g_kj_per_mol": -122, "log10_k": 21.4}
{"reaction": "CSCN=CCC(F)(F)F + OO = CS(=O)CN=CCC(F)(F)F + O", "type": "oxidation of the sulfur atom with hydrogen peroxide", "heat_of_reaction_kj_per_mol": -223, "delta_g_kj_per_mol": -215, "log10_k": 37.6}
{"reaction": "CSCN=CCC(F)(F)F + C = C=NCSC + CCC(F)(F)F", "type": "exchange of groups with methane", "heat_of_reaction_kj_per_mol": 24, "delta_g_kj_per_mol": 15, "log10_k": -2.6}
{"reaction": "CSCN=CCC(F)(F)F + ClCl = CSC(Cl)N=CCC(F)(F)F + Cl", "type": "chlorination of a saturated carbon", "heat_of_reaction_kj_per_mol": -124, "delta_g_kj_per_mol": -121, "log10_k": 21.1}
{"reaction": "CSCN=CCC(F)(F)F + [H][H] = CSCNCCC(F)(F)F", "type": "hydrogenation of the C=N bond", "heat_of_reaction_kj_per_mol": -92, "delta_g_kj_per_mol": -54, "log10_k": 9.5}
{"reaction": "CSCN=CCC(F)(F)F + ClCl = CSCN=CC(Cl)C(F)(F)F + Cl", "type": "chlorination of a saturated carbon", "heat_of_reaction_kj_per_mol": -99, "delta_g_kj_per_mol": -95, "log10_k": 16.7}
{"reaction": "CSCN=CCC(F)(F)F + C = CC(F)(F)F + CC=NCSC", "type": "exchange of groups with methane", "heat_of_reaction_kj_per_mol": -3, "delta_g_kj_per_mol": -10, "log10_k": 1.8}